Geometry (computed, isolated molecules, Å, at the energy minimum)

COCNC(=O)CC#N, C5H8N2O2:

17
COCNC(=O)CC#N
H -0.7950 -1.1385 0.6729
H 0.5337 1.4078 2.3469
N -0.6852 -0.3668 0.0364
C -0.4352 1.0051 2.0580
C 1.6131 -0.4072 -1.8029
C -0.6951 -0.2290 2.7897
C -0.4341 0.8665 0.5337
C -0.6818 -0.6393 -1.3836
O -0.2214 1.8523 -0.1420
H -1.1857 1.7507 2.3137
O 0.4867 -1.2672 -1.8209
N -0.9067 -1.2425 3.3044
H 1.4270 0.4892 -2.3978
H 1.8676 -0.1051 -0.7854
H -0.8345 0.3161 -1.8870
H -1.4933 -1.3245 -1.6092
H 2.4398 -0.9675 -2.2270

Rotational constants (GHz): 2.721, 0.975, 0.827

COCNC(=O)CC(=O)OC, C6H11NO4:

22
COCNC(=O)CC(=O)OC
H 2.1132 -2.1862 0.6271
H -2.3468 0.2912 -0.4286
H 0.6161 0.2051 2.9594
O 0.5516 0.9184 -1.7710
H 0.5648 -1.4019 3.7056
H -1.8416 1.8703 -4.3788
H -0.4112 0.8174 -4.1876
C -0.6868 -0.5464 0.5930
C -1.3070 0.5528 -0.2631
O 2.0772 -1.1259 2.3130
O -1.5438 1.2229 -2.4945
H -0.3491 2.4951 -3.6205
C 1.3671 -1.7036 1.2517
C -0.6405 0.8969 -1.5682
C 1.2278 -0.6210 3.3271
C -0.9900 1.6283 -3.7550
O -1.3933 -1.1589 1.3731
H 0.6420 -2.4325 1.6161
H 1.8711 -0.2632 4.1248
H -1.2975 1.4627 0.3424
N 0.6447 -0.7434 0.4567
H 1.1317 -0.1782 -0.2227

Rotational constants (GHz): 2.637, 0.495, 0.448